Conformers, computed (isolated molecules, atoms numbered as in the SMILES, hydrogens last, ±0.4 kJ/mol)

N#CCc1ccc(B(O)O)o1

{"conformer": "1", "shape": "C2-C3-C4-C5 -118°; C6-C7-B8-O9 176°; C7-B8-O9-H16 -2°; C7-B8-O10-H17 179°", "relative_energy_kj_per_mol": 0.00}
{"conformer": "2", "shape": "C2-C3-C4-C5 -118°; C6-C7-B8-O9 176°; C7-B8-O9-H16 -1°; C7-B8-O10-H17 -1°", "relative_energy_kj_per_mol": 10.80}
{"conformer": "3", "shape": "C2-C3-C4-C5 -110°; C6-C7-B8-O9 -178°; C7-B8-O9-H16 -179°; C7-B8-O10-H17 1°", "relative_energy_kj_per_mol": 11.17}

CC[C@H](S[C@H]1CCCCc2nc(SC)cnc21)[Si](C)(C)C

{"conformer": "1", "shape": "C1-C2-C3-S4 66°; C2-C3-S4-C5 97°; C3-S4-C5-C6 175°; N11-C12-S13-C14 -1°; C2-C3-Si18-C19 -157°", "relative_energy_kj_per_mol": 0.00}
{"conformer": "2", "shape": "C1-C2-C3-S4 65°; C2-C3-S4-C5 79°; C3-S4-C5-C6 75°; N11-C12-S13-C14 1°; C2-C3-Si18-C19 84°", "relative_energy_kj_per_mol": 0.15}
{"conformer": "3", "shape": "C1-C2-C3-S4 -73°; C2-C3-S4-C5 149°; C3-S4-C5-C6 175°; N11-C12-S13-C14 1°; C2-C3-Si18-C19 54°", "relative_energy_kj_per_mol": 2.45}
{"conformer": "4", "shape": "C1-C2-C3-S4 -174°; C2-C3-S4-C5 134°; C3-S4-C5-C6 159°; N11-C12-S13-C14 1°; C2-C3-Si18-C19 55°", "relative_energy_kj_per_mol": 6.29}
{"conformer": "5", "shape": "C1-C2-C3-S4 -179°; C2-C3-S4-C5 59°; C3-S4-C5-C6 58°; N11-C12-S13-C14 0°; C2-C3-Si18-C19 -81°", "relative_energy_kj_per_mol": 8.86}

CC[C@H](S[C@@H]1CCCCc2nc(SC)cnc21)[Si](C)(C)C

{"conformer": "1", "shape": "C1-C2-C3-S4 -148°; C2-C3-S4-C5 75°; C3-S4-C5-C6 -167°; N11-C12-S13-C14 1°; C2-C3-Si18-C19 -45°", "relative_energy_kj_per_mol": 0.00}
{"conformer": "2", "shape": "C1-C2-C3-S4 63°; C2-C3-S4-C5 68°; C3-S4-C5-C6 -176°; N11-C12-S13-C14 180°; C2-C3-Si18-C19 84°", "relative_energy_kj_per_mol": 4.74}
{"conformer": "3", "shape": "C1-C2-C3-S4 67°; C2-C3-S4-C5 94°; C3-S4-C5-C6 -167°; N11-C12-S13-C14 -2°; C2-C3-Si18-C19 81°", "relative_energy_kj_per_mol": 5.74}
{"conformer": "4", "shape": "C1-C2-C3-S4 64°; C2-C3-S4-C5 95°; C3-S4-C5-C6 -66°; N11-C12-S13-C14 0°; C2-C3-Si18-C19 -156°", "relative_energy_kj_per_mol": 9.56}
{"conformer": "5", "shape": "C1-C2-C3-S4 -62°; C2-C3-S4-C5 102°; C3-S4-C5-C6 -161°; N11-C12-S13-C14 0°; C2-C3-Si18-C19 -167°", "relative_energy_kj_per_mol": 16.09}

C=C(CO/C=C\c1ccccc1)C1CCC1

{"conformer": "1", "shape": "C1-C2-C3-O4 129°; C2-C3-O4-C5 -71°; C3-O4-C5-C6 168°; C5-C6-C7-C8 7°; C1-C2-C13-C14 -104°", "relative_energy_kj_per_mol": 0.00}
{"conformer": "2", "shape": "C1-C2-C3-O4 129°; C2-C3-O4-C5 179°; C3-O4-C5-C6 -168°; C5-C6-C7-C8 -5°; C1-C2-C13-C14 121°", "relative_energy_kj_per_mol": 3.73}
{"conformer": "3", "shape": "C1-C2-C3-O4 -124°; C2-C3-O4-C5 76°; C3-O4-C5-C6 -163°; C5-C6-C7-C8 175°; C1-C2-C13-C14 -10°", "relative_energy_kj_per_mol": 5.63}
{"conformer": "4", "shape": "C1-C2-C3-O4 -124°; C2-C3-O4-C5 75°; C3-O4-C5-C6 -166°; C5-C6-C7-C8 177°; C1-C2-C13-C14 -9°", "relative_energy_kj_per_mol": 5.75}
{"conformer": "5", "shape": "C1-C2-C3-O4 -110°; C2-C3-O4-C5 -170°; C3-O4-C5-C6 178°; C5-C6-C7-C8 8°; C1-C2-C13-C14 126°", "relative_energy_kj_per_mol": 12.39}

CS(=O)(=O)c1cccc(C(F)F)c1OCc1n[nH]c2c1CCCC2

{"conformer": "1", "shape": "C1-S2-C5-C6 -118°; C8-C9-C10-F11 -75°; C9-C13-O14-C15 -81°; C13-O14-C15-C16 170°; O14-C15-C16-N17 -86°", "relative_energy_kj_per_mol": 0.00}
{"conformer": "2", "shape": "C1-S2-C5-C6 -116°; C8-C9-C10-F11 60°; C9-C13-O14-C15 -96°; C13-O14-C15-C16 78°; O14-C15-C16-N17 -102°", "relative_energy_kj_per_mol": 2.45}
{"conformer": "3", "shape": "C1-S2-C5-C6 -117°; C8-C9-C10-F11 -57°; C9-C13-O14-C15 -96°; C13-O14-C15-C16 76°; O14-C15-C16-N17 -102°", "relative_energy_kj_per_mol": 2.47}
{"conformer": "4", "shape": "C1-S2-C5-C6 154°; C8-C9-C10-F11 81°; C9-C13-O14-C15 76°; C13-O14-C15-C16 69°; O14-C15-C16-N17 87°", "relative_energy_kj_per_mol": 7.26}

FC(F)(F)COCOCBr

{"conformer": "1", "shape": "F1-C2-C5-O6 179°; C2-C5-O6-C7 175°; C5-O6-C7-O8 -69°; O6-C7-O8-C9 -65°; C7-O8-C9-Br10 -73°", "relative_energy_kj_per_mol": 0.00}
{"conformer": "2", "shape": "F1-C2-C5-O6 180°; C2-C5-O6-C7 -86°; C5-O6-C7-O8 -123°; O6-C7-O8-C9 56°; C7-O8-C9-Br10 65°", "relative_energy_kj_per_mol": 5.43}
{"conformer": "3", "shape": "F1-C2-C5-O6 -44°; C2-C5-O6-C7 -77°; C5-O6-C7-O8 86°; O6-C7-O8-C9 62°; C7-O8-C9-Br10 72°", "relative_energy_kj_per_mol": 5.47}
{"conformer": "4", "shape": "F1-C2-C5-O6 61°; C2-C5-O6-C7 174°; C5-O6-C7-O8 70°; O6-C7-O8-C9 -176°; C7-O8-C9-Br10 74°", "relative_energy_kj_per_mol": 10.37}
{"conformer": "5", "shape": "F1-C2-C5-O6 179°; C2-C5-O6-C7 -172°; C5-O6-C7-O8 162°; O6-C7-O8-C9 -60°; C7-O8-C9-Br10 -68°", "relative_energy_kj_per_mol": 11.01}